# Geometry, computed (gas phase, Å, at the energy minimum)

40
C13H20FNO3SSi
H -1.610 0.243 -0.608
C -0.310 0.873 -2.979
C 3.217 2.882 3.021
O 2.243 1.568 -0.346
C 1.037 1.240 -2.361
C -3.166 -2.542 -1.004
H 1.797 0.513 -2.658
O 1.584 3.552 5.176
H 0.235 2.009 -0.529
H -3.568 -3.470 -0.594
N 1.037 3.103 4.179
C 1.863 2.767 3.049
H 0.697 -3.339 -0.265
H 1.370 2.221 -2.698
F 4.034 3.302 3.962
H 0.450 -0.122 0.754
Si -1.495 -2.163 -0.259
H -1.790 -0.690 -2.890
S 3.881 2.379 1.512
H -1.043 1.646 -2.731
H -0.223 0.857 -4.066
H 0.254 2.107 1.695
C 1.310 2.262 1.828
H -0.681 -1.868 2.074
C -0.809 -0.474 -2.462
C -1.647 -2.045 1.600
C 0.486 -0.127 -0.336
H -0.156 -3.600 -1.788
O -0.167 2.910 4.059
H -0.132 -1.260 -2.813
H -2.051 -2.971 2.013
C 2.286 2.015 0.915
C -0.285 -3.517 -0.707
C -0.877 -0.511 -0.930
H -3.109 -2.658 -2.087
H 1.243 -0.859 -0.633
H -2.316 -1.234 1.891
C 0.934 1.230 -0.852
H -3.884 -1.748 -0.789
H -0.639 -4.482 -0.343
SMILES: C[Si](C)(C)[C@@H]1CCC[C@H](Oc2cc([N+](=O)[O-])c(F)s2)C1

27
C9H16FN
C 0.224 0.829 2.238
H -0.779 1.847 -0.107
H 0.966 0.829 3.038
C -1.619 -0.473 1.146
H -0.239 1.332 -2.371
H -2.346 0.328 1.306
N -0.159 -1.429 -0.565
H -1.101 -0.561 3.234
H 1.473 1.929 0.855
H 0.077 -1.313 2.166
C 0.539 1.123 -1.632
H -1.787 -0.130 -0.964
H -2.181 -1.412 1.146
H 1.226 1.971 -1.648
H -0.438 1.682 2.419
H 2.133 -0.332 -1.383
C -0.982 -0.265 -0.222
C -0.110 0.993 -0.254
C 0.907 0.995 0.886
C 0.357 -1.341 -1.905
C 1.276 -0.153 -2.033
H 1.618 0.179 0.746
F 1.057 -2.508 -2.159
H -0.717 -2.272 -0.488
C -0.593 -0.458 2.274
H -0.439 -1.301 -2.664
H 1.638 -0.088 -3.059
SMILES: F[C@@H]1CC[C@@H]2CCCC[C@@H]2N1

27
C9H16FN
C -0.725 0.451 -0.124
C 0.564 -0.121 2.427
H 0.164 -2.746 -0.908
C -1.040 1.266 1.128
H 1.245 -1.745 1.455
H -0.430 0.868 -3.124
C 0.122 1.289 2.112
H 0.191 -1.686 -3.129
H -1.315 2.283 0.846
H -1.258 -1.186 -2.294
H 1.263 1.055 -0.641
H 1.451 -1.552 -0.959
N 0.855 -0.837 1.247
H -1.905 0.826 1.627
C 0.252 0.366 -2.436
C 0.366 -1.676 -0.977
H 1.243 0.414 -2.888
F -0.476 -0.736 3.178
C -0.170 -1.102 -2.282
C -0.214 -0.947 0.248
H -0.162 1.787 3.037
H 0.028 2.157 -1.222
H 1.433 -0.146 3.082
H 0.978 1.820 1.692
H -1.667 0.315 -0.662
C 0.266 1.102 -1.082
H -1.059 -1.518 0.650
SMILES: F[C@@H]1CC[C@H]2CCCC[C@H]2N1